Calculated torsional profiles of Clc1ccc([C@@H]2CSCS2)cc1 (gas phase, the rest relaxed at each angle, atoms numbered as in the SMILES, hydrogens last, machine-learned potential, ±0.4 kJ/mol)

{"c4_c5_c6_c7_angle_degrees": -150, "relative_energy_kj_per_mol": 4}
{"c4_c5_c6_c7_angle_degrees": -120, "relative_energy_kj_per_mol": 0}
{"c4_c5_c6_c7_angle_degrees": -90, "relative_energy_kj_per_mol": 2}
{"c4_c5_c6_c7_angle_degrees": -60, "relative_energy_kj_per_mol": 8}
{"c4_c5_c6_c7_angle_degrees": -30, "relative_energy_kj_per_mol": 8}
{"c4_c5_c6_c7_angle_degrees": 0, "relative_energy_kj_per_mol": 5}
{"c4_c5_c6_c7_angle_degrees": 30, "relative_energy_kj_per_mol": 4}
{"c4_c5_c6_c7_angle_degrees": 60, "relative_energy_kj_per_mol": 0}
{"c4_c5_c6_c7_angle_degrees": 90, "relative_energy_kj_per_mol": 3}
{"c4_c5_c6_c7_angle_degrees": 120, "relative_energy_kj_per_mol": 8}
{"c4_c5_c6_c7_angle_degrees": 150, "relative_energy_kj_per_mol": 8}
{"c4_c5_c6_c7_angle_degrees": 180, "relative_energy_kj_per_mol": 5}